Calculated reaction thermochemistry (gas phase, 298.15 K, ±2 kJ/mol)

{"reaction": "CCCC(C)CO + ClCl -> CCC(Cl)C(C)CO + Cl", "heat_of_reaction_kj_per_mol": -138}
{"reaction": "CCCC(C)Cc1ccccc1 + C -> CCCC(C)C + Cc1ccccc1", "heat_of_reaction_kj_per_mol": 13}
{"reaction": "CCCC(C)N + ClCl -> CCCC(C)(N)Cl + Cl", "heat_of_reaction_kj_per_mol": -156}
{"reaction": "CCCC(C)N(C)C + ClCl -> CC(Cl)CC(C)N(C)C + Cl", "heat_of_reaction_kj_per_mol": -139}